**Calculated enthalpies of homolysis (isolated molecules, 298.15 K, from a machine-learned potential, ±0.02 eV)**

CN(C)c1cnncn1

| bond | radicals formed | enthalpy of homolysis (eV) |
| --- | --- | --- |
| C-N | [CH3] + C[N]c1cnncn1 | 3.461 |
| C-H | [CH2]N(C)c1cnncn1 + [H] | 3.962 |
| C-N | C[N]C + [c]1cnncn1 | 4.291 |
| C-H | CN(C)c1[c]nncn1 + [H] | 4.520 |
| C-H | CN(C)c1cnn[c]n1 + [H] | 4.718 |

CN(C)c1cnns1

| bond | radicals formed | enthalpy of homolysis (eV) |
| --- | --- | --- |
| C-N | [CH3] + C[N]c1cnns1 | 2.998 |
| C-H | [CH2]N(C)c1cnns1 + [H] | 3.950 |
| C-N | C[N]C + [c]1cnns1 | 4.397 |
| C-H | CN(C)c1[c]nns1 + [H] | 5.021 |